Electron affinities of radicals (computed, gas phase, 298.15 K, machine-learned potential, ±2 kJ/mol):

{"radical": "C[N]C1CC(OC)C1", "anion": "C[N-]C1CC(OC)C1", "electron_affinity_kj_per_mol": 87}
{"radical": "C[N]C1CC([N+](=O)[O-])C1", "anion": "C[N-]C1CC([N+](=O)[O-])C1", "electron_affinity_kj_per_mol": 132}
{"radical": "C[N]C1CC1NC(C)=O", "anion": "C[N-]C1CC1NC(C)=O", "electron_affinity_kj_per_mol": 129}
{"radical": "[CH2]C(=O)NC1CC1NC", "anion": "[CH2-]C(=O)NC1CC1NC", "electron_affinity_kj_per_mol": 156}
{"radical": "CNC1CCC([S])CO1", "anion": "CNC1CCC([S-])CO1", "electron_affinity_kj_per_mol": 225}
{"radical": "CNC1CCC([S])CS1", "anion": "CNC1CCC([S-])CS1", "electron_affinity_kj_per_mol": 234}
{"radical": "C[N]C1CCCC(C)C1", "anion": "C[N-]C1CCCC(C)C1", "electron_affinity_kj_per_mol": 78}